## Isomers, calculated (gas phase, 298.15 K, ±1 kJ/mol)

### C10H9F3O

isomer	enthalpy above the lowest of these (kJ/mol)
C/C(O)=C/c1ccc(C(F)(F)F)cc1	0
C/C(O)=C\c1ccc(C(F)(F)F)cc1	7

### C18H28N2S

isomer	enthalpy above the lowest of these (kJ/mol)
CN(C)[C@H]1CC[C@@H](CCCc2cc3c(cn2)CCCC3)S1	0
CN(C)[C@H]1CC[C@H](CCCc2cc3c(cn2)CCCC3)S1	0

### C11H18O2

isomer	enthalpy above the lowest of these (kJ/mol)
CC(=O)[C@H]1CCC(=O)[C@@H](C(C)C)C1	0
CC(=O)[C@H]1CCC(=O)[C@H](C(C)C)C1	0

### C7H13ClSi

isomer	enthalpy above the lowest of these (kJ/mol)
C=C(/C=C/Cl)[Si](C)(C)C	0
C=C(/C=C\Cl)[Si](C)(C)C	9

### C12H20FNO2

isomer	enthalpy above the lowest of these (kJ/mol)
CC(=O)[C@]1(C(C)(C)C)[C@H](F)C[C@H]2NCO[C@H]21	0
CC(=O)[C@]1(C(C)(C)C)[C@@H](F)C[C@@H]2NCO[C@@H]21	10
CC(=O)[C@]1(C(C)(C)C)[C@@H](F)C[C@H]2NCO[C@@H]21	58
CC(=O)[C@]1(C(C)(C)C)[C@H]2OCN[C@@H]2C[C@H]1F	67

### C11H11NO3

isomer	enthalpy above the lowest of these (kJ/mol)
O=[N+]([O-])c1ccc([C@H]2O[C@@H]2C2CC2)cc1	0
O=[N+]([O-])c1ccc([C@H]2O[C@H]2C2CC2)cc1	5

### C10H19FSi

isomer	enthalpy above the lowest of these (kJ/mol)
C[Si](C)(C)[C@H]1CCC=C[C@@H]1CF	0
C[Si](C)(C)[C@H]1CCC=C[C@H]1CF	2

### C8H10O2

isomer	enthalpy above the lowest of these (kJ/mol)
CC(=O)[C@H]1C[C@H]1/C=C/C=O	0
CC(=O)[C@H]1C[C@@H]1/C=C/C=O	2
CC(=O)[C@H]1C[C@@H]1/C=C\C=O	7
CC(=O)[C@H]1C[C@H]1/C=C\C=O	12